Conformers of CC(C)(C)[C@H](CCO)N=O (calculated, isolated molecules, atoms numbered as in the SMILES, hydrogens last, from a machine-learned potential, ±0.4 kJ/mol):

conformer: shape | ΔE (kJ/mol)
1: C1-C2-C5-C6 176°; C2-C5-C6-C7 178°; C5-C6-C7-O8 -53°; C6-C7-O8-H25 79°; C2-C5-N9-O10 -140° | 0.0
2: C1-C2-C5-C6 171°; C2-C5-C6-C7 162°; C5-C6-C7-O8 -67°; C6-C7-O8-H25 170°; C2-C5-N9-O10 -132° | 1.2
3: C1-C2-C5-C6 50°; C2-C5-C6-C7 167°; C5-C6-C7-O8 -179°; C6-C7-O8-H25 -176°; C2-C5-N9-O10 -125° | 4.1
4: C1-C2-C5-C6 51°; C2-C5-C6-C7 160°; C5-C6-C7-O8 -64°; C6-C7-O8-H25 -68°; C2-C5-N9-O10 -131° | 4.4
5: C1-C2-C5-C6 -71°; C2-C5-C6-C7 166°; C5-C6-C7-O8 -178°; C6-C7-O8-H25 -68°; C2-C5-N9-O10 -123° | 5.0